# Conformers (calculated, isolated molecules, atoms numbered as in the SMILES, hydrogens last, ±0.1 kcal/mol)

## O[C@H]1C[C@H]2C[C@@H]3CCCC[C@H]3[C@]21OC[C@@H]1C[C@H]2COCC[C@@H]21

conformer: shape | ΔE (kcal/mol)
1: H23-O1-C2-C3 71°; C11-C12-O13-C14 67°; C12-O13-C14-C15 164°; O13-C14-C15-C16 -73° | 0.00
2: H23-O1-C2-C3 177°; C11-C12-O13-C14 70°; C12-O13-C14-C15 174°; O13-C14-C15-C16 50° | 0.33
3: H23-O1-C2-C3 76°; C11-C12-O13-C14 -60°; C12-O13-C14-C15 -165°; O13-C14-C15-C16 47° | 0.55
4: H23-O1-C2-C3 79°; C11-C12-O13-C14 -45°; C12-O13-C14-C15 -65°; O13-C14-C15-C16 -63° | 1.83
5: H23-O1-C2-C3 73°; C11-C12-O13-C14 -61°; C12-O13-C14-C15 -166°; O13-C14-C15-C16 168° | 2.82

## O[C@H]1C[C@@H]2C[C@H]3CCCC[C@H]3[C@]21OC[C@@H]1C[C@H]2COCC[C@H]21

1: H23-O1-C2-C3 -167°; C11-C12-O13-C14 80°; C12-O13-C14-C15 -160°; O13-C14-C15-C16 169° | 0.00
2: H23-O1-C2-C3 -47°; C11-C12-O13-C14 73°; C12-O13-C14-C15 165°; O13-C14-C15-C16 50° | 0.99
3: H23-O1-C2-C3 -45°; C11-C12-O13-C14 81°; C12-O13-C14-C15 -160°; O13-C14-C15-C16 173° | 2.48
4: H23-O1-C2-C3 -167°; C11-C12-O13-C14 82°; C12-O13-C14-C15 -159°; O13-C14-C15-C16 53° | 3.18
5: H23-O1-C2-C3 67°; C11-C12-O13-C14 77°; C12-O13-C14-C15 -177°; O13-C14-C15-C16 50° | 3.44